**Reaction enthalpies from bond strengths, computed (isolated molecules, 298.15 K, bond dissociation enthalpies in kcal/mol, machine-learned potential, ±0.5 kcal/mol)**

O=[N+]([O-])c1cncc(Cl)c1 + F -> O=[N+]([O-])c1cncc(Cl)c1F + [H][H]: ΔH 27.4 kcal/mol
  broken: C-H in O=[N+]([O-])c1cncc(Cl)c1 117.2, F-H in F 136.3
  formed: C-F in O=[N+]([O-])c1cncc(Cl)c1F 122.0, H-H in [H][H] 104.1

O=[N+]([O-])c1cncc([N+](=O)[O-])c1 + [H][H] -> O=[NH+][O-] + O=[N+]([O-])c1cccnc1: ΔH -10.9 kcal/mol
  broken: N-C in O=[N+]([O-])c1cncc([N+](=O)[O-])c1 69.4, H-H in [H][H] 104.1
  formed: N-H in O=[NH+][O-] 70.4, C-H in O=[N+]([O-])c1cccnc1 114.0

OCc1cncc(-c2ccccc2)c1 + F -> OCF + c1ccc(-c2cccnc2)cc1: ΔH 6.3 kcal/mol
  broken: C-C in OCc1cncc(-c2ccccc2)c1 99.6, F-H in F 136.3
  formed: C-F in OCF 116.6, C-H in c1ccc(-c2cccnc2)cc1 113.0

OCc1cncc(CO)c1 + [H][H] -> Cc1cncc(CO)c1 + O: ΔH -23.3 kcal/mol
  broken: C-O in OCc1cncc(CO)c1 81.2, H-H in [H][H] 104.1
  formed: C-H in Cc1cncc(CO)c1 90.0, O-H in O 118.6

OCc1cncc(Cc2ccccc2)c1 + F -> OCc1cncc(F)c1 + Cc1ccccc1: ΔH 12.6 kcal/mol
  broken: C-C in OCc1cncc(Cc2ccccc2)c1 91.2, F-H in F 136.3
  formed: C-F in OCc1cncc(F)c1 125.4, C-H in Cc1ccccc1 89.5

OCc1cncc(O)c1 + [H][H] -> O + OCc1cccnc1: ΔH -16.6 kcal/mol
  broken: O-C in OCc1cncc(O)c1 111.0, H-H in [H][H] 104.1
  formed: O-H in O 118.6, C-H in OCc1cccnc1 113.1